## Bond dissociation enthalpies, calculated (gas phase, 298.15 K, ±1.9 kJ/mol)

### CCCOC(=O)NCC(=O)O

bond	radicals formed	bond dissociation enthalpy (kJ/mol)
C-H	CCCOC(=O)N[CH]C(=O)O + hydrogen atom, [H]	348
C-C	[CH2]NC(=O)OCCC + O=[C]O	359
C-C	ethyl radical, [CH2]C + [CH2]OC(=O)NCC(=O)O	372
C-O	[CH2]CC + [O]C(=O)NCC(=O)O	378
C-C	methyl radical, [CH3] + [CH2]COC(=O)NCC(=O)O	379
C-N	CCCOC([NH])=O + [CH2]C(=O)O	383
C-H	CC[CH]OC(=O)NCC(=O)O + hydrogen atom, [H]	412
C-H	C[CH]COC(=O)NCC(=O)O + hydrogen atom, [H]	415
C-O	CCC[O] + O=[C]NCC(=O)O	417
C-N	CCCO[C]=O + [NH]CC(=O)O	422
C-H	[CH2]CCOC(=O)NCC(=O)O + hydrogen atom, [H]	425
N-H	CCCOC(=O)[N]CC(=O)O + hydrogen atom, [H]	458
C-O	CCCOC(=O)NC[C]=O + hydroxyl radical, [OH]	459
O-H	CCCOC(=O)NCC([O])=O + hydrogen atom, [H]	463

### OCC=CC1CC1

bond	radicals formed	bond dissociation enthalpy (kJ/mol)
C-O	hydroxyl radical, [OH] + [CH2]C=CC1CC1	323
C-H	O[CH]C=CC1CC1 + hydrogen atom, [H]	337
C-H	OCC=C[C]1CC1 + hydrogen atom, [H]	396
C-C	[CH2]O + [CH]=CC1CC1	406
O-H	[O]CC=CC1CC1 + hydrogen atom, [H]	442
C-H	OCC=[C]C1CC1 + hydrogen atom, [H]	447
C-H	OCC=CC1[CH]C1 + hydrogen atom, [H]	454
C-H	OC[C]=CC1CC1 + hydrogen atom, [H]	460
C-C	[CH]=CCO + [CH]1CC1	461

### CC(F)CC[N+](=O)[O-]

bond	radicals formed	bond dissociation enthalpy (kJ/mol)
C-N	[CH2]CC(C)F + O=[N+][O-]	260
C-C	[CH2]C(C)F + [CH2][N+](=O)[O-]	385
C-C	C[CH]F + [CH2]C[N+](=O)[O-]	388
C-C	methyl radical, [CH3] + O=[N+]([O-])CC[CH]F	392
C-H	CC(F)C[CH][N+](=O)[O-] + hydrogen atom, [H]	406
C-H	C[C](F)CC[N+](=O)[O-] + hydrogen atom, [H]	413
C-H	CC(F)[CH]C[N+](=O)[O-] + hydrogen atom, [H]	427
C-H	[CH2]C(F)CC[N+](=O)[O-] + hydrogen atom, [H]	433
C-F	C[CH]CC[N+](=O)[O-] + fluorine atom, [F]	482